Bond strengths (computed, gas phase, 298.15 K, machine-learned potential, ±0.02 eV)

CS(=O)C=CC=Nc1ccc(N)cc1:

bond: radicals formed | bond dissociation enthalpy (eV)
- C-S: [CH3] + Nc1ccc(N=CC=C[S]=O)cc1 | 2.134
- C-S: C[S]=O + [CH]=CC=Nc1ccc(N)cc1 | 2.833
- C-C: [CH]=CS(C)=O + [CH]=Nc1ccc(N)cc1 | 4.505
- C-N: CS(=O)C=CC=[N] + Nc1cc[c]cc1 | 4.072
- C-N: CS(=O)C=CC=Nc1cc[c]cc1 + [NH2] | 4.531
- C-H: [CH2]S(=O)C=CC=Nc1ccc(N)cc1 + [H] | 4.434
- C-H: CS(=O)[C]=CC=Nc1ccc(N)cc1 + [H] | 4.751
- C-H: CS(=O)C=[C]C=Nc1ccc(N)cc1 + [H] | 4.457
- C-H: CS(=O)C=C[C]=Nc1ccc(N)cc1 + [H] | 4.087
- C-H: CS(=O)C=CC=Nc1[c]cc(N)cc1 + [H] | 4.852
- C-H: CS(=O)C=CC=Nc1c[c]c(N)cc1 + [H] | 4.896
- N-H: CS(=O)C=CC=Nc1ccc([NH])cc1 + [H] | 3.854

CSN=CC=CC1CO1:

- C-S: [CH3] + [S]N=CC=CC1CO1 | 2.839
- N-S: C[S] + [N]=CC=CC1CO1 | 2.600
- C-C: [CH]=NSC + [CH]=CC1CO1 | 4.688
- C-C: [CH]=CC=NSC + [CH]1CO1 | 4.735
- C-H: [CH2]SN=CC=CC1CO1 + [H] | 4.077
- C-H: CSN=[C]C=CC1CO1 + [H] | 4.324
- C-H: CSN=C[C]=CC1CO1 + [H] | 4.415
- C-H: CSN=CC=[C]C1CO1 + [H] | 4.811
- C-H: CSN=CC=C[C]1CO1 + [H] | 3.731
- C-H: CSN=CC=CC1[CH]O1 + [H] | 4.497

CSN=CC=C[N+](=O)[O-]:

- C-S: [CH3] + O=[N+]([O-])C=CC=N[S] | 2.860
- N-S: C[S] + [N]=CC=C[N+](=O)[O-] | 2.683
- C-C: [CH]=NSC + [CH]=C[N+](=O)[O-] | 4.709
- C-H: [CH2]SN=CC=C[N+](=O)[O-] + [H] | 4.090
- C-H: CSN=[C]C=C[N+](=O)[O-] + [H] | 4.051
- C-H: CSN=C[C]=C[N+](=O)[O-] + [H] | 4.421
- C-H: CSN=CC=[C][N+](=O)[O-] + [H] | 5.078
- C-N: [CH]=CC=NSC + O=[N+][O-] | 3.094